A relaxed molecule: calculated positions (Å); atoms in the order of the SMILES, hydrogens last

**CC(C)(C)N(OC(F)(F)F)C(=O)O**

23
CC(C)(C)N(OC(F)(F)F)C(=O)O
C 0.39 1.05 1.77
C -0.12 0.77 0.35
C -1.64 0.83 0.38
C 0.43 1.78 -0.65
N 0.31 -0.62 -0.04
O -0.44 -1.07 -1.16
C -1.09 -2.24 -0.87
F -2.00 -2.10 0.09
F -0.27 -3.20 -0.48
F -1.70 -2.60 -1.98
C 1.68 -0.84 -0.24
O 2.54 -0.33 0.43
O 1.92 -1.71 -1.23
H 0.06 0.26 2.45
H 1.47 1.12 1.81
H -0.05 1.99 2.10
H -2.07 0.65 -0.60
H -2.05 0.11 1.08
H -1.92 1.83 0.70
H 0.08 2.78 -0.38
H 1.52 1.79 -0.65
H 0.07 1.55 -1.65
H 2.88 -1.83 -1.22

Double bond: C11=O12

Angles: C1–C2–C3 108°, C1–C2–C4 111°, C1–C2–N5 108°, C3–C2–C4 110°, C3–C2–N5 109°, C4–C2–N5 110°, C2–N5–O6 110°, C2–N5–C11 117°, O6–N5–C11 111°, N5–O6–C7 111°, O6–C7–F8 113°, O6–C7–F9 113°, O6–C7–F10 106°, F8–C7–F9 107°, F8–C7–F10 109°, F9–C7–F10 110°, N5–C11–O12 124°, N5–C11–O13 112°, O12–C11–O13 124°